Geometry, calculated (gas phase, Å, at the energy minimum)

49
C14H25BN2O5S2
O -2.0442 -3.6509 -0.7044
H 1.4580 -2.3443 -3.0313
N -0.1680 -2.1834 0.6979
S -0.6750 -0.3089 -2.4358
O 2.3459 -0.7203 -1.4416
H 1.5622 2.5149 -0.9409
H -3.1962 -3.4459 -2.7935
H 3.5224 0.3661 0.6032
O -1.0406 1.8912 -1.2331
H -1.1087 -1.0553 2.1468
H 2.0927 -3.7402 -1.0308
H -2.5005 1.8377 0.9512
C 0.8651 3.3528 -0.9001
H -0.3048 3.9650 4.0200
C 1.8264 -1.2970 -0.5233
C 0.6484 -2.9091 -2.5782
H -1.2026 3.7243 -0.4513
H -3.3264 0.3566 -0.8286
C 1.0482 -3.4841 -1.1975
O -2.4293 -2.8785 -2.8927
H 1.2904 4.1175 -0.2495
S -2.9435 -0.6382 -0.0173
H 3.9626 -0.8426 1.8421
C -1.3321 0.1091 0.3748
C 3.6438 -0.6931 0.8171
H -1.1727 2.6247 3.7630
B -1.7071 -2.8339 -1.7377
C 0.5540 -2.1464 -0.5637
C -0.4496 2.4114 1.0732
C -0.6166 3.5781 2.0373
O 2.3857 -1.3696 0.7034
H -1.6586 1.0665 2.2854
H 4.3639 -1.1149 0.1210
H 0.4093 -2.6455 1.3917
C -0.5668 0.6087 -0.8838
H 0.5235 1.9587 1.2881
H 0.1235 4.3437 1.7997
H -1.6057 4.0263 1.8759
N -0.3857 3.1572 3.4179
C -0.5207 -0.8636 1.2482
C -0.4860 2.9026 -0.3796
H 0.4893 0.6809 -0.6085
H 0.2120 -3.5946 -3.2997
C -1.5571 1.3756 1.2437
H -1.5325 -3.3651 0.0731
H 0.4079 -4.3091 -0.8950
H 0.7670 3.7630 -1.9027
H 0.3769 -0.3168 1.5601
C -0.3479 -1.9814 -1.8142
SMILES: COC(=O)[C@]12CC[C@]1(B(O)O)S[C@H]1O[C@H](C)[C@@H](CN)C[C@]1(S)CN2